# Enthalpies of isomers (calculated, isolated molecules, 298.15 K)

## C11H13N3O3 (±0.7 kcal/mol)

isomer: ΔH relative to the lowest isomer listed (kcal/mol)
C/N=C(/CNC(C)=O)c1ccc([N+](=O)[O-])cc1: 101.3
CC(=O)Nc1cccc(NC(=O)CC(N)=O)c1: 0.0
C=CCNC(=O)[C@@H](N)c1ccc([N+](=O)[O-])cc1: 105.0
O=C(Cc1ccnc(/C=N/O)n1)[C@@H]1CCCO1: 88.9

## C5H9NO3S2 (±0.5 kcal/mol)

CC(=O)CCSSC[N+](=O)[O-]: 86.3
C[S@](=O)C[C@@](O)(C#N)[S@@](C)=O: 70.8
CS/C=N/C(=O)CS(C)(=O)=O: 40.3
CS(=O)(=O)N1C[C@@H](S)CC1=O: 25.4
CSC[C@@](O)(C#N)S(C)(=O)=O: 48.2
CS(=O)(=O)[C@@H]1CC(=O)N(S)C1: 34.6
CC(=O)NCSSCC(=O)O: 0.0
CC(=O)OCSSCC(N)=O: 3.3
C[S@@](=O)CC(=S)OCC(N)=O: 37.7
O=[N+]([O-])[C@@H]1SCSC[C@@H]1CO: 92.4
CC(=O)NC(=S)CS(C)(=O)=O: 27.5

## C9H12O2 (±0.5 kcal/mol)

C#C[C@@H]1C[C@@H](O)CC[C@H]1C=O: 10.2
C=CC(=O)CCC(=O)C1CC1: 0.0
C=C[C@@H](C#CC)OC/C=C\O: 45.0

## C12H21N3O4S (±0.3 kcal/mol)

COC(=O)N(C(N)=O)[C@@]1(CCO)SC[C@]2(C)CCN[C@H]21: 13.4
COC(=O)N(C(N)=O)[C@@]1(CCO)SC[C@@]2(C)CCN[C@@H]21: 10.8
COC(=O)N(C(N)=O)[C@@]1(CCO)SC[C@]2(C)CCN[C@@H]21: 0.0
COC(=O)N(C(N)=O)[C@@]1(CCO)SC[C@@]2(C)CCN[C@H]21: 2.1

## C13H25N2O5PS2 (±0.3 kcal/mol)

COC(=O)N(N)[C@@H]1C[C@@]2([P@](C)CSC)COCS[C@@H]2[C@]1(O)CO: 7.8
COC(=O)N(N)[C@@H]1C[C@@]2([P@@](C)CSC)COCS[C@H]2[C@]1(O)CO: 2.7
COC(=O)N(N)[C@@H]1C[C@@]2([P@](C)CSC)COCS[C@H]2[C@@]1(O)CO: 2.3
COC(=O)N(N)[C@@H]1C[C@@]2([P@@](C)CSC)COCS[C@H]2[C@@]1(O)CO: 0.0

## C4H6O3 (±0.17 kcal/mol)

O=C[C@@H]1O[C@@H]1CO: 2.1
O=C[C@@H]1O[C@H]1CO: 0.0